# Bonds broken and formed (calculated, gas phase, 298.15 K, bond dissociation enthalpies in kcal/mol, machine-learned potential, ±0.6 kcal/mol)

O=C(OCBr)c1ccccc1 + Cl (hydrogen chloride) → O=C(OCBr)c1cccc(Cl)c1 + [H][H] (hydrogen); broken C-H in O=C(OCBr)c1ccccc1 113.1, Cl-H in Cl (hydrogen chloride) 103.0; formed C-Cl in O=C(OCBr)c1cccc(Cl)c1 96.6, H-H in [H][H] (hydrogen) 104.1; ΔH 216.1 - 200.7 = 15.4 kcal/mol

O=C(OCC(F)(F)F)c1cccc(O)c1 + O (water) → OOCC(F)(F)F + O=Cc1cccc(O)c1; broken O-C in O=C(OCC(F)(F)F)c1cccc(O)c1 100.4, O-H in O (water) 118.6; formed O-O in OOCC(F)(F)F 44.3, C-H in O=Cc1cccc(O)c1 91.3; ΔH 219.0 - 135.6 = 83.4 kcal/mol

O=C(OCC(F)(F)F)c1cccc([N+](=O)[O-])c1 + N (ammonia) → NC(=O)c1cccc([N+](=O)[O-])c1 + OCC(F)(F)F; broken C-O in O=C(OCC(F)(F)F)c1cccc([N+](=O)[O-])c1 100.6, N-H in N (ammonia) 107.2; formed C-N in NC(=O)c1cccc([N+](=O)[O-])c1 99.4, O-H in OCC(F)(F)F 107.5; ΔH 207.8 - 206.9 = 0.9 kcal/mol